# Heats of reaction (calculated, gas phase, 298.15 K, ±3 kJ/mol)

{"reaction": "C=Cc1cc(C=O)n[nH]1 + methanol (CO) -> C=Cc1cc(C(O)OC)n[nH]1", "type": "addition of methanol to the carbonyl group", "delta_h_kj_per_mol": -36}
{"reaction": "C=Cc1cc(C=O)n[nH]1 + methylamine (CN) -> C=Cc1cc(C=NC)n[nH]1 + water (O)", "type": "imine formation with methylamine", "delta_h_kj_per_mol": -24}
{"reaction": "C=Cc1cc(CN)n[nH]1 + methane (C) -> ethylene (C=C) + Cc1cc(CN)n[nH]1", "type": "exchange of groups with methane", "delta_h_kj_per_mol": 28}
{"reaction": "C=Cc1cc(CN)n[nH]1 + 1,3-butadiene (C=CC=C) -> NCc1cc(C2CC=CCC2)[nH]n1", "type": "Diels-Alder reaction with 1,3-butadiene", "delta_h_kj_per_mol": -159}
{"reaction": "C=Cc1cc(CO)[nH]n1 + water (O) -> CC(O)c1cc(CO)[nH]n1", "type": "addition of water to the C=C bond", "delta_h_kj_per_mol": -41}
{"reaction": "C=Cc1cc(CO)[nH]n1 + 1,3-butadiene (C=CC=C) -> OCc1cc(C2CC=CCC2)n[nH]1", "type": "Diels-Alder reaction with 1,3-butadiene", "delta_h_kj_per_mol": -156}
{"reaction": "C=Cc1cc(Cl)[nH]n1 + hydrogen chloride (Cl) -> CC(Cl)c1cc(Cl)[nH]n1", "type": "addition of hydrogen chloride to the C=C bond", "delta_h_kj_per_mol": -57}
{"reaction": "C=Cc1cc(Cl)[nH]n1 + water (O) -> OCCc1cc(Cl)[nH]n1", "type": "addition of water to the C=C bond", "delta_h_kj_per_mol": -35}